# Conformers, computed (isolated molecules, atoms numbered as in the SMILES, hydrogens last, machine-learned potential, ±0.4 kJ/mol)

## O[C@H]([C@@H]1CCCSC1)[C@H](c1ncno1)c1ccns1

conformer	shape	energy above the lowest (kJ/mol)
1	H20-O1-C2-C3 61°; O1-C2-C3-C4 -179°; O1-C2-C9-C10 72°; C2-C9-C10-N11 120°; C2-C9-C15-C16 -147°; C2 on C3 equatorial	0.00
2	H20-O1-C2-C3 41°; O1-C2-C3-C4 62°; O1-C2-C9-C10 -53°; C2-C9-C10-N11 -61°; C2-C9-C15-C16 69°; C2 on C3 axial	0.01
3	H20-O1-C2-C3 43°; O1-C2-C3-C4 61°; O1-C2-C9-C10 -50°; C2-C9-C10-N11 124°; C2-C9-C15-C16 66°; C2 on C3 axial	1.96
4	H20-O1-C2-C3 83°; O1-C2-C3-C4 58°; O1-C2-C9-C10 52°; C2-C9-C10-N11 -40°; C2-C9-C15-C16 59°; C2 on C3 equatorial; hydrogen bond O1-H···N11 1.98 Å	2.65
5	H20-O1-C2-C3 -170°; O1-C2-C3-C4 -170°; O1-C2-C9-C10 -36°; C2-C9-C10-N11 -30°; C2-C9-C15-C16 -126°; C2 on C3 axial; hydrogen bond O1-H···N11 2.11 Å	4.41

## O[C@H]([C@H]1CCCSC1)n1cccn1

conformer	shape	energy above the lowest (kJ/mol)
1	H14-O1-C2-C3 -177°; O1-C2-C3-C4 61°; O1-C2-N9-C10 59°; C2 on C3 equatorial	0.00
2	H14-O1-C2-C3 100°; O1-C2-C3-C4 -63°; O1-C2-N9-C10 -163°; C2 on C3 equatorial; hydrogen bond O1-H···N13 2.00 Å	3.38
3	H14-O1-C2-C3 92°; O1-C2-C3-C4 172°; O1-C2-N9-C10 -143°; C2 on C3 equatorial; hydrogen bond O1-H···N13 2.13 Å	3.46
4	H14-O1-C2-C3 -46°; O1-C2-C3-C4 173°; O1-C2-N9-C10 35°; C2 on C3 equatorial	12.90

## O[C@H]([C@H]1CCCc2ccccc21)n1cnc(F)n1

conformer	shape	energy above the lowest (kJ/mol)
1	H19-O1-C2-C3 69°; O1-C2-C3-C4 52°; O1-C2-N13-C14 -126°	0.00
2	H19-O1-C2-C3 -173°; O1-C2-C3-C4 166°; O1-C2-N13-C14 57°	6.17
3	H19-O1-C2-C3 -50°; O1-C2-C3-C4 -69°; O1-C2-N13-C14 11°	8.90
4	H19-O1-C2-C3 -174°; O1-C2-C3-C4 56°; O1-C2-N13-C14 52°	10.23
5	H19-O1-C2-C3 -172°; O1-C2-C3-C4 164°; O1-C2-N13-C14 82°	10.60

## O[C@H]([C@@H]1CCCc2ccccc21)n1cnc(F)n1

conformer	shape	energy above the lowest (kJ/mol)
1	H19-O1-C2-C3 36°; O1-C2-C3-C4 78°; O1-C2-N13-C14 2°	0.00
2	H19-O1-C2-C3 38°; O1-C2-C3-C4 75°; O1-C2-N13-C14 4°	2.90
3	H19-O1-C2-C3 97°; O1-C2-C3-C4 -63°; O1-C2-N13-C14 -159°; hydrogen bond O1-H···N18 2.07 Å	5.21
4	H19-O1-C2-C3 -166°; O1-C2-C3-C4 -166°; O1-C2-N13-C14 48°	7.90
5	H19-O1-C2-C3 -165°; O1-C2-C3-C4 71°; O1-C2-N13-C14 23°	10.00

## O[C@H]([C@H]1CCNC1)[C@]1(/N=N/c2ccncn2)CCc2nnsc2C1

conformer	shape	energy above the lowest (kJ/mol)
1	H25-O1-C2-C3 -36°; O1-C2-C3-C4 -42°; O1-C2-C8-N9 -163°; C2-C8-N9-N10 -97°; N9-N10-C11-C12 46°; hydrogen bond O1-H···N6 2.00 Å	0.00
2	H25-O1-C2-C3 -35°; O1-C2-C3-C4 -42°; O1-C2-C8-N9 -178°; C2-C8-N9-N10 116°; N9-N10-C11-C12 141°; hydrogen bond O1-H···N6 2.01 Å	3.91
3	H25-O1-C2-C3 -36°; O1-C2-C3-C4 -43°; O1-C2-C8-N9 -56°; C2-C8-N9-N10 -74°; N9-N10-C11-C12 -36°; hydrogen bond O1-H···N6 2.03 Å	6.69
4	H25-O1-C2-C3 -26°; O1-C2-C3-C4 -49°; O1-C2-C8-N9 67°; C2-C8-N9-N10 -100°; N9-N10-C11-C12 -136°; hydrogen bond O1-H···N6 1.98 Å	8.36
5	H25-O1-C2-C3 89°; O1-C2-C3-C4 -58°; O1-C2-C8-N9 70°; C2-C8-N9-N10 -69°; N9-N10-C11-C12 36°; hydrogen bond O1-H···N10 2.06 Å	9.04

## O[C@H]([C@@H]1CCNC1)[C@]1(/N=N/c2ccncn2)CCc2nnsc2C1

conformer	shape	energy above the lowest (kJ/mol)
1	H25-O1-C2-C3 75°; O1-C2-C3-C4 60°; O1-C2-C8-N9 54°; C2-C8-N9-N10 128°; N9-N10-C11-C12 -149°	0.00
2	H25-O1-C2-C3 -63°; O1-C2-C3-C4 163°; O1-C2-C8-N9 168°; C2-C8-N9-N10 101°; N9-N10-C11-C12 -43°	5.31
3	H25-O1-C2-C3 -179°; O1-C2-C3-C4 160°; O1-C2-C8-N9 -58°; C2-C8-N9-N10 -99°; N9-N10-C11-C12 137°	5.74
4	H25-O1-C2-C3 83°; O1-C2-C3-C4 -92°; O1-C2-C8-N9 66°; C2-C8-N9-N10 -41°; N9-N10-C11-C12 -23°; hydrogen bond O1-H···N10 1.97 Å	8.89
5	H25-O1-C2-C3 -57°; O1-C2-C3-C4 65°; O1-C2-C8-N9 172°; C2-C8-N9-N10 77°; N9-N10-C11-C12 -47°	10.20